## Calculated geometry (isolated molecules, Å, at the energy minimum)

29
C14H12O3
C 1.9323 -1.3251 -0.4851
C 3.1570 -0.5417 -0.1916
H -2.8184 0.3743 -0.6536
C -0.3868 -1.7061 0.0144
H -2.7773 2.6193 -1.6906
H -2.5389 -0.5770 2.1418
O 4.2008 -0.8783 -0.9773
O -1.5581 -1.4941 0.6737
C -0.7872 3.2228 0.9819
H 2.8086 -2.5595 -2.0041
C -0.4129 -2.7185 -0.9488
H 0.8541 -0.2041 0.9677
H 0.6971 -3.8105 -2.4096
C 0.7296 -3.0247 -1.6686
H -0.7862 -0.5433 2.3471
H -0.2400 1.7668 2.4607
C -1.4955 3.4638 -0.1891
C -0.8116 1.9580 1.5608
H -1.3389 -3.2512 -1.1116
C -2.2296 2.4376 -0.7768
H -0.2039 4.0111 1.4358
H 4.9313 -0.3144 -0.6951
C -1.5945 -0.4330 1.6201
O 3.2411 0.3126 0.6554
C 0.7875 -1.0047 0.2487
C -1.5481 0.9303 0.9800
C -2.2582 1.1771 -0.1937
H -1.4687 4.4421 -0.6475
C 1.9155 -2.3294 -1.4451

Structure: O=C(O)c1cccc(OCc2ccccc2)c1

40
C10H22N4O4
H 1.8455 -0.1673 2.1692
H 0.1453 -1.7201 1.8769
C 0.2672 0.0735 0.7524
H 3.0336 -2.5085 -0.4417
C -0.2347 0.9342 3.0417
H 1.5999 1.9418 -0.6971
O -3.7824 0.3706 -0.5111
N -3.1861 -0.8288 -0.9588
C 2.6931 -0.4852 0.2411
C 1.7376 0.2572 1.1706
H 2.6034 -0.1060 -0.7794
H -1.4768 -1.5663 -1.6247
O -0.0124 0.0530 -3.3042
H -1.0514 -1.6529 0.6216
C -1.9542 -0.6714 -1.2482
H 3.7194 -0.3032 0.5626
C 0.9226 -2.2451 -0.0596
H 0.6579 -0.0024 -2.6109
H -0.1329 2.5396 -2.3841
N 0.5889 1.9517 -0.7143
H -1.9208 0.6648 -3.3337
H 0.6989 -3.3057 0.0645
C -1.1996 0.6212 -1.2851
H -1.0080 1.4953 3.5570
H 0.7108 1.4558 3.1591
H -4.6784 0.0842 -0.3199
H 1.9997 1.3115 1.2550
H -1.8132 1.4241 -0.8750
H -0.1660 -0.0608 3.4933
N 0.1323 0.5897 -0.6426
C -0.0126 -1.4320 0.8334
O -0.7572 2.2564 -3.0695
C 2.3893 -1.9789 0.2607
H 2.6149 -2.3695 1.2575
O -1.9114 0.2969 1.6420
H 0.2600 2.4368 0.1215
N -0.6035 0.8908 1.6330
H -2.4503 0.8440 1.0606
C -1.0020 0.9145 -2.8064
H 0.7337 -2.0033 -1.1077

Structure: CN(O)C1(N(N)[C@H](/C=N\O)C(O)O)CCCCC1

27
C10H11NO4S
S -2.6616 -2.7177 0.4967
H 1.3113 4.1058 -0.1494
C -1.1966 -2.1746 -0.3435
H -3.3814 -3.2271 -1.7089
C 1.3072 3.0576 0.1036
H 0.2866 2.4084 -1.6643
H 1.3426 -0.6851 1.0966
C 0.7531 0.7553 -0.3787
N 2.4965 3.6357 2.1721
H -2.4755 -4.5935 -0.9748
H -4.1552 -4.2623 -0.4705
O 3.0014 3.2381 3.2114
C 0.1379 -0.2895 -1.2869
O 2.4624 4.8035 1.8141
C 1.8864 2.6346 1.2868
H -0.1744 0.2056 -2.2135
C -1.0762 -0.8868 -0.6465
C 1.3401 0.3614 0.8256
C 0.7398 2.1010 -0.7312
O 1.0532 -1.3338 -1.5730
H -1.8941 -0.2152 -0.4077
H 2.3742 1.0208 2.6024
H -0.4254 -2.9110 -0.5262
H 1.8559 -0.9379 -1.9191
C 1.9151 1.2994 1.6673
C -3.2228 -3.8190 -0.8103
O -3.6007 -1.5738 0.5278

Structure: C[S@](=O)/C=C/[C@H](O)c1ccc([N+](=O)[O-])cc1

27
C10H11NO4S
S 1.5578 -1.9422 3.2280
H 1.8476 1.7171 -1.8569
C 1.5707 -0.8356 0.7906
O -3.6696 2.8967 -1.8735
C -1.4848 2.1708 -1.7648
H 2.4386 -0.3857 -1.0823
H 1.0362 -1.9109 -2.1727
C 0.8022 1.5144 -1.6662
C 1.3572 -1.9598 1.4652
O 1.1506 -2.0004 -1.2241
H -2.9397 0.8035 -1.0005
H 1.8196 0.0648 1.3424
H 0.1106 3.3984 -2.4762
C -0.1535 -2.3497 3.6059
H -0.3929 -3.3257 3.1868
H -1.2068 -0.8876 -0.3777
C -1.8908 0.9795 -1.1782
O -2.1279 4.1831 -2.6872
C 1.4686 -0.7226 -0.6989
O 1.7625 -0.5331 3.6324
N -2.5056 3.1596 -2.1368
H -0.7884 -1.5726 3.1860
C -0.1553 2.4604 -2.0156
H -0.2406 -2.3738 4.6891
C -0.9224 0.0500 -0.8349
H 1.1288 -2.9087 0.9987
C 0.4275 0.3102 -1.0786

Structure: C[S@](=O)/C=C/[C@@H](O)c1ccc([N+](=O)[O-])cc1

21
C5H11BO3Si
H 0.2724 0.6998 -3.5765
O -1.0501 1.3064 2.5851
H -2.7863 -0.3490 2.8109
C 0.9143 -1.2377 -1.0477
H 2.1926 0.5724 -1.2570
C 1.1679 0.2792 -1.0245
H 1.8130 -1.7640 -0.7205
Si 0.0575 1.2345 -2.2182
O -2.1365 -0.7529 2.2310
H -0.2707 1.7966 2.2835
H 0.6537 -1.6191 -2.0345
H -1.1772 -1.2141 -0.4731
C -0.2108 -1.4429 -0.0219
O 1.0945 1.7705 0.8872
H -1.3570 1.0376 -1.8421
C 0.8341 0.6922 0.3865
H -0.2602 -2.4652 0.3442
H 0.3839 2.6690 -2.1766
H 0.8491 -0.8604 1.7665
B -1.0824 0.0798 2.0113
C 0.0982 -0.4328 1.0865

Structure: O=C1[C@H]([SiH3])CC[C@@H]1B(O)O